Bond dissociation enthalpies (computed, gas phase, 298.15 K, from a machine-learned potential, ±2 kJ/mol)

**C=CCN(C)C(=O)CC**

| bond | radicals formed | bond dissociation enthalpy (kJ/mol) |
| --- | --- | --- |
| C-N | allyl radical ([CH2]C=C) + CCC(=O)[N]C | 315 |
| C-H | C=C[CH]N(C)C(=O)CC + hydrogen atom ([H]) | 345 |
| C-C | C=CCN(C)[C]=O + ethyl radical ([CH2]C) | 358 |
| C-C | [CH2]C(=O)N(C)CC=C + methyl radical ([CH3]) | 363 |
| C-N | C=CC[N]C(=O)CC + methyl radical ([CH3]) | 377 |
| C-N | C=CC[N]C + CC[C]=O | 381 |
| C-C | vinyl radical ([CH]=C) + [CH2]N(C)C(=O)CC | 387 |
| C-H | [CH2]N(CC=C)C(=O)CC + hydrogen atom ([H]) | 387 |
| C-H | C=CCN(C)C(=O)[CH]C + hydrogen atom ([H]) | 397 |
| C-H | [CH2]CC(=O)N(C)CC=C + hydrogen atom ([H]) | 426 |
| C-H | C=[C]CN(C)C(=O)CC + hydrogen atom ([H]) | 455 |
| C-H | [CH]=CCN(C)C(=O)CC + hydrogen atom ([H]) | 466 |

**C=CCN(C)C(=O)CF**

| bond | radicals formed | bond dissociation enthalpy (kJ/mol) |
| --- | --- | --- |
| C-N | allyl radical ([CH2]C=C) + C[N]C(=O)CF | 317 |
| C-C | C=CCN(C)[C]=O + [CH2]F | 351 |
| C-H | C=C[CH]N(C)C(=O)CF + hydrogen atom ([H]) | 351 |
| C-N | C=CC[N]C(=O)CF + methyl radical ([CH3]) | 379 |
| C-N | C=CC[N]C + O=[C]CF | 384 |
| C-C | vinyl radical ([CH]=C) + [CH2]N(C)C(=O)CF | 392 |
| C-H | [CH2]N(CC=C)C(=O)CF + hydrogen atom ([H]) | 392 |
| C-H | C=CCN(C)C(=O)[CH]F + hydrogen atom ([H]) | 397 |
| C-F | [CH2]C(=O)N(C)CC=C + fluorine atom ([F]) | 441 |
| C-H | C=[C]CN(C)C(=O)CF + hydrogen atom ([H]) | 458 |
| C-H | [CH]=CCN(C)C(=O)CF + hydrogen atom ([H]) | 465 |

**C=CCN(C)C(C)=O**

| bond | radicals formed | bond dissociation enthalpy (kJ/mol) |
| --- | --- | --- |
| C-N | allyl radical ([CH2]C=C) + C[N]C(C)=O | 315 |
| C-H | C=C[CH]N(C)C(C)=O + hydrogen atom ([H]) | 345 |
| C-C | C=CCN(C)[C]=O + methyl radical ([CH3]) | 362 |
| C-N | C=CC[N]C(C)=O + methyl radical ([CH3]) | 375 |
| C-N | C=CC[N]C + acetyl radical (C[C]=O) | 382 |
| C-C | vinyl radical ([CH]=C) + [CH2]N(C)C(C)=O | 387 |
| C-H | [CH2]N(CC=C)C(C)=O + hydrogen atom ([H]) | 390 |
| C-H | [CH2]C(=O)N(C)CC=C + hydrogen atom ([H]) | 414 |
| C-H | C=[C]CN(C)C(C)=O + hydrogen atom ([H]) | 455 |
| C-H | [CH]=CCN(C)C(C)=O + hydrogen atom ([H]) | 466 |

**CC#CCC(=O)N(C)C**

| bond | radicals formed | bond dissociation enthalpy (kJ/mol) |
| --- | --- | --- |
| C-C | [CH2]C#CC + CN(C)[C]=O | 304 |
| C-H | CC#C[CH]C(=O)N(C)C + hydrogen atom ([H]) | 363 |
| C-N | CC#CCC(=O)[N]C + methyl radical ([CH3]) | 371 |
| C-H | [CH2]C#CCC(=O)N(C)C + hydrogen atom ([H]) | 381 |
| C-N | CC#CC[C]=O + C[N]C | 381 |
| C-H | [CH2]N(C)C(=O)CC#CC + hydrogen atom ([H]) | 391 |
| C-C | [C]#CC + [CH2]C(=O)N(C)C | 503 |
| C-C | methyl radical ([CH3]) + [C]#CCC(=O)N(C)C | 526 |